Geometry, calculated (gas phase, Å, at the energy minimum):

**C#C[C@H](O[C@H]1CN[C@H](O)C1)[C@]1(OC)CN1, C10H16N2O3**

Rotational constants (GHz): 1.292, 0.324, 0.291

31
C#C[C@H](O[C@H]1CN[C@H](O)C1)[C@]1(OC)CN1 C10H16N2O3
H 2.3447 1.5670 0.0184
C -1.2935 -1.7661 -0.3453
H 0.8434 -1.7326 1.0007
O -2.1919 0.0392 -2.4450
H -3.8518 -0.7536 -3.2564
H 0.6737 0.4749 2.6659
O 3.8338 0.4050 2.5667
N -2.3715 1.3127 -0.3953
C -1.5804 0.5053 -1.2917
C 2.6901 0.8989 1.8984
H 0.1119 -0.7451 -1.5101
H 4.5910 0.8289 2.1548
C -1.2777 1.9403 -1.1794
H 2.4976 1.9331 2.1901
H -0.3882 2.2425 -0.6471
C 2.3774 -0.4663 0.0488
H -3.6349 -1.1632 -1.5408
H -2.3007 -3.6966 0.2858
N 2.8971 0.8415 0.4576
H 2.1881 -0.4934 -1.0220
C 1.5247 -0.0482 2.2368
C -0.6105 -0.5166 -0.7199
H -4.1744 0.4662 -1.9976
O 0.0256 0.0674 0.3984
H -1.6217 2.5852 -1.9739
C 1.1320 -0.6844 0.9072
H 3.1172 -1.2320 0.2847
C -3.5466 -0.3740 -2.2862
H -2.0526 1.1551 0.5549
C -1.8225 -2.7937 -0.0040
H 1.8705 -0.7974 2.9455

**C#C[C@H](O[C@H]1CN[C@H](O)C1)[C@@]1(OC)CN1, C10H16N2O3**

Rotational constants (GHz): 1.055, 0.389, 0.318

31
C#C[C@H](O[C@H]1CN[C@H](O)C1)[C@@]1(OC)CN1 C10H16N2O3
O 2.7512 -2.1929 2.5747
C 1.7738 -1.9495 1.5813
H 1.5271 -2.8761 1.0594
C 0.2296 2.3084 -1.2164
H -0.7640 1.6296 0.5012
C 1.3590 0.2944 0.7529
H -3.5656 1.4879 -2.0355
C -2.1442 -1.5431 -0.7321
H -0.2352 -1.6947 1.6412
C -1.7058 0.7413 -1.1629
H 2.4137 -1.1996 -0.3886
O 0.4080 0.1287 -0.3020
H 1.8370 1.2732 0.6661
H 2.2959 -2.6366 3.2949
C 0.6991 0.0436 2.1089
H -2.1421 2.6457 -2.1907
H -0.2693 0.5248 2.2263
N 0.5654 -1.4129 2.1927
H -1.0793 -1.7730 -0.7027
C -2.4973 1.6399 -2.0185
H -2.6762 -2.1361 0.0068
O -2.3846 -0.1831 -0.3824
C -0.4509 1.2382 -0.4720
H -2.5290 -1.7575 -1.7270
N -1.7202 0.5169 -2.5921
C 2.3394 -0.8666 0.6435
H -0.8598 0.8647 -3.0023
C 0.8115 3.1593 -1.8411
H 3.3281 -0.5795 0.9950
H 1.3271 3.9127 -2.3842
H 1.3577 0.3917 2.9056